## Calculated reaction enthalpies from bond strengths (isolated molecules, 298.15 K, bond dissociation enthalpies in kcal/mol, machine-learned potential, ±0.5 kcal/mol)

CN(C)CC(=O)C(=O)Cc1ccc(Cl)cc1 + BrBr (bromine) -> CN(C)CC(=O)Br + O=C(Br)Cc1ccc(Cl)cc1
Broken: C-C in CN(C)CC(=O)C(=O)Cc1ccc(Cl)cc1 72.1, Br-Br in BrBr (bromine) 46.0
Formed: C-Br in CN(C)CC(=O)Br 69.0, C-Br in O=C(Br)Cc1ccc(Cl)cc1 69.4
ΔH = 118.1 - 138.4 = -20.3 kcal/mol

COCCC(=O)C(=O)CF + N (ammonia) -> CN (methylamine) + O=C(CF)C(=O)CCO
Broken: C-O in COCCC(=O)C(=O)CF 84.9, N-H in N (ammonia) 107.2
Formed: C-N in CN (methylamine) 84.2, O-H in O=C(CF)C(=O)CCO 107.2
ΔH = 192.1 - 191.4 = 0.7 kcal/mol

COCCC(=O)C(C)=O + F (hydrogen fluoride) -> COCF + CC(=O)C(C)=O
Broken: C-C in COCCC(=O)C(C)=O 79.6, F-H in F (hydrogen fluoride) 136.3
Formed: C-F in COCF 115.9, C-H in CC(=O)C(C)=O 95.1
ΔH = 215.9 - 211.0 = 4.9 kcal/mol